# Acidities (calculated, isolated molecules, 298.15 K, machine-learned potential, ±2 kJ/mol)

## C#Cc1nc[nH]c1OC

ion formed: atom, deprotonation enthalpy (kJ/mol)
C#Cc1nc[n-]c1OC: N, 1408

## C#Cc1ncc(C(=O)O)c2[nH]c(C#N)nc12

C#Cc1ncc(C(=O)O)c2[n-]c(C#N)nc12: N, 1326
C#Cc1ncc(C(=O)[O-])c2[nH]c(C#N)nc12: O, 1331
[C-]#Cc1ncc(C(=O)O)c2[nH]c(C#N)nc12: C, 1488

## C#Cc1ncc(N(C)CC#N)nc1C

C#Cc1ncc(N(C)[CH-]C#N)nc1C: C, 1485
[C-]#Cc1ncc(N(C)CC#N)nc1C: C, 1520

## C#Cc1nccc(NCN2CCCC2)n1

C#Cc1nccc([N-]CN2CCCC2)n1: N, 1448
[C-]#Cc1nccc(NCN2CCCC2)n1: C, 1550

## C#Cc1nccn1CO

C#Cc1nccn1C[O-]: O, 1469
[C-]#Cc1nccn1CO: C, 1495

## C#Cc1nccnc1N

C#Cc1nccnc1[NH-]: N, 1479
[C-]#Cc1nccnc1N: C, 1508

## C#Cc1ncnc(S)n1

C#Cc1ncnc([S-])n1: S, 1370
[C-]#Cc1ncnc(S)n1: C, 1491

## C#Cc1ncncc1C(=O)Nc1cocn1

C#Cc1ncncc1C(=O)[N-]c1cocn1: N, 1407
[C-]#Cc1ncncc1C(=O)Nc1cocn1: C, 1449

## C#Cc1ncncc1S

C#Cc1ncncc1[S-]: S, 1370
[C-]#Cc1ncncc1S: C, 1475

## C#Cc1ncnnc1N=Cc1cccnn1

[C-]#Cc1ncnnc1N=Cc1cccnn1: C, 1470

## C#Cc1ncno1

[C-]#Cc1ncno1: C, 1481

## C#Cc1ncns1

[C-]#Cc1ncns1: C, 1488